Heats of reaction (calculated, isolated molecules, 298.15 K, machine-learned potential, ±0.8 kcal/mol)

reaction,type,reaction enthalpy (kcal/mol),Gibbs energy of reaction (kcal/mol)
O=C1NC(=O)N(C2CO2)C(=O)C1Cl + Cl → O=C1CC(=O)N(C2CO2)C(=O)N1 + ClCl,reverse of the chlorination of a saturated carbon,20.7,19.9
O=C1CC(=O)N(C2(Cl)CO2)C(=O)N1 + Cl → O=C1CC(=O)N(C2CO2)C(=O)N1 + ClCl,reverse of the chlorination of a saturated carbon,27.3,26.6
O=C1CC(=O)N(C(O)CO)C(=O)N1 → O=C1CC(=O)N(C2CO2)C(=O)N1 + O,reverse of the opening of the epoxide with water,28.1,16.6